**Computed conformers (isolated molecules, atoms numbered as in the SMILES, hydrogens last, machine-learned potential, ±0.1 kcal/mol)**

**NC(=O)CC(=O)CB(O)O**

| conformer | shape | relative energy (kcal/mol) |
| --- | --- | --- |
| 1 | H11-N1-C2-O3 -162°; N1-C2-C4-C5 -89°; C2-C4-C5-O6 64°; C4-C5-C7-B8 67°; C5-C7-B8-O9 162°; hydrogen bond O10-H···O3 1.77 Å | 0.00 |
| 2 | H11-N1-C2-O3 -167°; N1-C2-C4-C5 -20°; C2-C4-C5-O6 8°; C4-C5-C7-B8 136°; C5-C7-B8-O9 29°; hydrogen bond N1-H···O6 1.96 Å; hydrogen bond O9-H···O6 1.98 Å | 0.81 |
| 3 | H11-N1-C2-O3 -173°; N1-C2-C4-C5 -104°; C2-C4-C5-O6 104°; C4-C5-C7-B8 106°; C5-C7-B8-O9 109°; hydrogen bond O10-H···O3 1.84 Å | 1.79 |
| 4 | H11-N1-C2-O3 -10°; N1-C2-C4-C5 -43°; C2-C4-C5-O6 47°; C4-C5-C7-B8 75°; C5-C7-B8-O9 176°; hydrogen bond N1-H···O6 2.01 Å | 5.68 |

18
NC(=O)CC(=O)CB(O)O conformer 1, 0.00 kcal/mol
N 1.7796 1.8948 -1.4202
C 0.5971 1.5256 -0.8879
O -0.4468 1.5273 -1.5278
C 0.6281 1.0738 0.5531
C 0.8944 -0.4351 0.5633
O 1.9491 -0.8426 0.1268
C -0.1800 -1.3161 1.1010
B -1.5479 -1.4040 0.2772
O -2.3150 -2.4840 0.6044
O -2.0229 -0.5350 -0.6379
H 2.6252 1.6186 -0.9547
H 1.8097 2.0099 -2.4184
H -0.3259 1.3214 1.0098
H 1.4356 1.5560 1.1016
H 0.2143 -2.3214 1.2353
H -0.4707 -0.9357 2.0869
H -3.1351 -2.4827 0.1051
H -1.4891 0.2293 -0.9174

18
NC(=O)CC(=O)CB(O)O conformer 2, 0.81 kcal/mol
N -2.8622 -0.2894 0.8999
C -1.8624 -0.4562 1.7920
O -2.0155 -0.9488 2.8934
C -0.4886 0.0729 1.4034
C -0.1220 0.3364 -0.0366
O -0.9267 0.2808 -0.9550
C 1.3108 0.6957 -0.3024
B 1.9330 -0.0533 -1.5603
O 1.1768 -0.4536 -2.6094
O 3.2760 -0.2564 -1.5650
H -2.6349 -0.0551 -0.0522
H -3.7506 -0.6958 1.1317
H -0.3398 1.0131 1.9435
H 0.2470 -0.6107 1.8285
H 1.3136 1.7600 -0.5643
H 1.9313 0.5861 0.5841
H 0.2464 -0.2443 -2.4567
H 3.5678 -0.6814 -2.3748

18
NC(=O)CC(=O)CB(O)O conformer 3, 1.79 kcal/mol
N 2.3181 -1.3632 0.5174
C 1.6307 -0.4958 -0.2512
O 1.2079 -0.7965 -1.3600
C 1.3857 0.8669 0.3553
C -0.0715 0.9639 0.8182
O -0.3207 0.8808 1.9995
C -1.1371 1.1493 -0.2278
B -1.9916 -0.1741 -0.4838
O -3.2802 -0.1723 -0.0484
O -1.5097 -1.2702 -1.1166
H 2.5650 -1.1372 1.4617
H 2.4135 -2.3103 0.1966
H 1.5816 1.6073 -0.4172
H 2.0198 1.0450 1.2197
H -0.6904 1.4791 -1.1653
H -1.8198 1.9139 0.1404
H -3.7150 -1.0051 -0.2468
H -0.5862 -1.1814 -1.3918

18
NC(=O)CC(=O)CB(O)O conformer 4, 5.68 kcal/mol
N -2.4151 0.8086 -1.2325
C -2.1467 -0.0176 -0.1951
O -2.7488 -1.0518 0.0203
C -1.0684 0.4678 0.7660
C 0.1736 1.0690 0.1333
O 0.0984 1.8992 -0.7517
C 1.4918 0.5803 0.6484
B 1.8231 -0.8723 0.1141
O 3.0372 -1.3975 0.4356
O 0.8645 -1.4993 -0.6220
H -3.0471 0.4678 -1.9339
H -1.7481 1.5299 -1.4566
H -1.5108 1.2523 1.3864
H -0.8206 -0.3703 1.4097
H 2.2793 1.2730 0.3551
H 1.4724 0.5291 1.7404
H 3.2079 -2.2783 0.0999
H 1.0574 -2.3898 -0.9172

**NC(=O)CC(=O)CC(F)(F)F**

| conformer | shape | relative energy (kcal/mol) |
| --- | --- | --- |
| 1 | H12-N1-C2-O3 166°; N1-C2-C4-C5 42°; C2-C4-C5-O6 -36°; C4-C5-C7-C8 67°; C5-C7-C8-F9 175°; hydrogen bond N1-H···O6 2.03 Å | 0.00 |
| 2 | H12-N1-C2-O3 174°; N1-C2-C4-C5 168°; C2-C4-C5-O6 123°; C4-C5-C7-C8 -48°; C5-C7-C8-F9 -51° | 0.13 |
| 3 | H12-N1-C2-O3 -3°; N1-C2-C4-C5 -123°; C2-C4-C5-O6 109°; C4-C5-C7-C8 -78°; C5-C7-C8-F9 -55° | 0.22 |
| 4 | H12-N1-C2-O3 -169°; N1-C2-C4-C5 -28°; C2-C4-C5-O6 25°; C4-C5-C7-C8 83°; C5-C7-C8-F9 -65°; hydrogen bond N1-H···O6 1.99 Å | 0.34 |
| 5 | H12-N1-C2-O3 2°; N1-C2-C4-C5 143°; C2-C4-C5-O6 -109°; C4-C5-C7-C8 65°; C5-C7-C8-F9 170° | 0.39 |

17
NC(=O)CC(=O)CC(F)(F)F conformer 1, 0.00 kcal/mol
N -2.3359 -0.3968 -1.6618
C -1.8627 0.7313 -1.0862
O -2.2858 1.8439 -1.3275
C -0.7894 0.5430 -0.0189
C 0.2863 -0.4835 -0.2903
O 0.0757 -1.5272 -0.8674
C 1.6907 -0.1716 0.2018
C 1.7972 -0.1586 1.7067
F 3.0625 0.0181 2.0896
F 1.3695 -1.3080 2.2362
F 1.0728 0.8240 2.2565
H -1.8088 -1.2493 -1.5764
H -2.9930 -0.2828 -2.4124
H -1.2917 0.2287 0.9012
H -0.3583 1.5198 0.1780
H 2.3631 -0.9382 -0.1730
H 2.0076 0.8073 -0.1561

17
NC(=O)CC(=O)CC(F)(F)F conformer 2, 0.13 kcal/mol
N 1.4178 -2.0125 1.0882
C 0.7122 -0.8604 1.1780
O -0.1955 -0.7045 1.9718
C 1.1734 0.2461 0.2458
C 0.1798 1.3875 0.1803
O 0.5144 2.5158 0.4479
C -1.2584 1.0978 -0.2172
C -1.4043 0.2447 -1.4470
F -0.6816 0.7236 -2.4711
F -2.6745 0.1876 -1.8479
F -0.9961 -1.0185 -1.2460
H 2.1065 -2.1567 0.3762
H 1.1478 -2.7805 1.6748
H 1.3409 -0.1517 -0.7566
H 2.1139 0.6544 0.6128
H -1.7431 0.5797 0.6094
H -1.7531 2.0476 -0.3994

17
NC(=O)CC(=O)CC(F)(F)F conformer 3, 0.22 kcal/mol
N -0.9969 1.1671 -2.6085
C -0.4855 0.2990 -1.7051
O 0.2597 -0.6107 -2.0155
C -0.9189 0.5353 -0.2654
C 0.2947 0.7390 0.6235
O 0.5547 1.8275 1.0765
C 1.1896 -0.4570 0.8967
C 0.6160 -1.3866 1.9347
F 0.3408 -0.7511 3.0780
F -0.5238 -1.9653 1.5259
F 1.4761 -2.3673 2.2176
H -0.7112 1.0750 -3.5664
H -1.5482 1.9554 -2.3319
H -1.4645 -0.3530 0.0504
H -1.5529 1.4122 -0.1659
H 1.3303 -1.0278 -0.0203
H 2.1402 -0.0916 1.2756

17
NC(=O)CC(=O)CC(F)(F)F conformer 4, 0.34 kcal/mol
N -1.4941 0.4535 2.3382
C -1.5530 1.0971 1.1532
O -2.0290 2.2056 1.0074
C -1.0525 0.3355 -0.0691
C 0.0134 -0.7211 0.0914
O 0.2124 -1.3369 1.1149
C 0.8304 -1.0504 -1.1497
C 1.9699 -0.0830 -1.3659
F 1.5346 1.1580 -1.6168
F 2.7677 -0.0160 -0.2998
F 2.7141 -0.4613 -2.4075
H -0.9490 -0.3879 2.4217
H -1.7720 0.9694 3.1534
H -0.7442 1.0771 -0.8020
H -1.9195 -0.1757 -0.5019
H 1.2614 -2.0398 -1.0237
H 0.2093 -1.0244 -2.0438

**NC(=O)CC(=O)CCCO**

| conformer | shape | relative energy (kcal/mol) |
| --- | --- | --- |
| 1 | H11-N1-C2-O3 -160°; N1-C2-C4-C5 -62°; C2-C4-C5-O6 63°; C4-C5-C7-C8 54°; C5-C7-C8-C9 63°; hydrogen bond N1-H···O6 2.18 Å; hydrogen bond O10-H···O3 2.16 Å | 0.00 |
| 2 | H11-N1-C2-O3 -9°; N1-C2-C4-C5 -69°; C2-C4-C5-O6 77°; C4-C5-C7-C8 71°; C5-C7-C8-C9 -110°; hydrogen bond O10-H···O3 1.92 Å | 0.73 |
| 3 | H11-N1-C2-O3 -175°; N1-C2-C4-C5 -131°; C2-C4-C5-O6 96°; C4-C5-C7-C8 148°; C5-C7-C8-C9 -67°; hydrogen bond O10-H···O3 1.97 Å | 0.95 |
| 4 | H11-N1-C2-O3 9°; N1-C2-C4-C5 40°; C2-C4-C5-O6 -35°; C4-C5-C7-C8 167°; C5-C7-C8-C9 -81°; hydrogen bond N1-H···O6 2.01 Å; hydrogen bond O10-H···O6 2.29 Å | 1.34 |
| 5 | H11-N1-C2-O3 -7°; N1-C2-C4-C5 -35°; C2-C4-C5-O6 42°; C4-C5-C7-C8 64°; C5-C7-C8-C9 54°; hydrogen bond N1-H···O6 1.98 Å | 2.39 |